Relaxed molecules, calculated positions (pm). Atoms in no particular order

22
C6H12N2OS
C 118.5 -64.5 -28.5
H 3.0 -110.9 -266.8
C -93.1 -69.0 -234.0
H -81.5 -106.6 17.5
H 101.0 117.5 -216.3
H -143.5 -26.6 -320.6
C -21.7 -19.3 -10.4
H 6.9 225.7 -111.5
H -154.6 -149.4 -194.0
O -154.7 -114.5 235.4
N 228.1 -95.9 -48.2
C 98.6 -69.9 293.7
H 172.3 10.0 297.4
H 92.8 -119.8 390.1
S -64.4 -0.3 264.5
C -32.6 80.6 104.7
H -121.5 141.1 87.0
H 54.0 145.7 115.7
H -52.3 186.7 -272.7
H 123.2 -142.0 216.0
C -0.4 146.6 -185.9
N -77.5 34.9 -133.2

Bonds of each atom but hydrogen, with their lengths:
C1: C7 148.4, N11 115.7
C3: H2 109.8, H6 108.8, H9 108.8, N22 145.6
C7: C1 148.4, H4 109.4, C16 152.8, N22 145.4
O10: S15 148.5
N11: C1 115.7
C12: H13 108.8, H14 108.7, S15 179.6, H20 108.8
S15: O10 148.5, C12 179.6, C16 181.9
C16: C7 152.8, S15 181.9, H17 109.0, H18 108.9
C21: H5 109.8, H8 108.8, H19 108.8, N22 145.6
N22: C3 145.6, C7 145.4, C21 145.6

Double bond: O10=S15
Triple bond: C1#N11

C7 [C@@H]: H4, C1, C16 clockwise seen from N22

SMILES: CN(C)[C@@H](C#N)C[S@](C)=O

Atoms in the order of the SMILES: C3, N22, C21, C7, C1, N11, C16, S15, C12, O10

14
C5H3F5O
O -194.9 -6.5 121.3
F 206.8 -97.9 -261.4
C 61.9 31.8 -132.4
F 287.5 -0.7 -83.8
F 8.3 -17.8 211.8
F -70.6 174.6 158.4
C -103.6 53.3 201.4
C -160.5 -30.8 -10.8
F -158.0 64.2 320.9
H 159.5 -153.3 -75.8
C 177.5 -62.8 -133.4
H -240.4 -82.6 -61.0
C -49.2 2.9 -70.2
H 75.8 125.4 -185.1

Bonds of each atom but hydrogen, with their lengths:
O1: C7 135.4, C8 138.7
F2: C11 135.9
C3: C11 149.4, C13 130.6, H14 108.3
F4: C11 135.7
F5: C7 133.0
F6: C7 132.9
C7: O1 135.4, F5 133.0, F6 132.9, F9 131.8
C8: O1 138.7, H12 107.6, C13 130.6
F9: C7 131.8
C11: F2 135.9, C3 149.4, F4 135.7, H10 108.8
C13: C3 130.6, C8 130.6

Double bonds: C3=C13, C8=C13

SMILES: FC(F)C=C=COC(F)(F)F

Atoms in the order of the SMILES: F4, C11, F2, C3, C13, C8, O1, C7, F6, F5, F9

25
C9H14O2
C 227.1 21.4 -244.7
C 101.0 -20.8 -251.1
H 308.9 -40.2 -279.2
C -100.3 -55.8 133.2
H 18.9 159.6 -174.1
C 93.8 -97.0 293.5
H -206.6 131.4 -277.1
H 125.8 -82.6 396.3
C -42.7 -39.5 270.8
H 94.2 -204.0 271.8
O -79.7 -3.4 -94.3
H -80.5 123.3 -401.4
C -121.9 73.6 -313.8
H -72.1 31.7 466.9
O 66.0 97.0 45.3
H -157.3 -25.1 -343.3
C -15.6 61.6 -206.9
H 77.5 -119.2 -290.2
H 166.2 -49.8 227.2
H -99.3 -160.7 102.6
H -204.4 -23.6 130.1
C -26.2 21.9 26.7
H -210.9 61.1 348.4
C -112.4 20.9 367.1
H 251.1 118.5 -203.8

Bonds of each atom but hydrogen, with their lengths:
C1: C2 133.1, H3 108.1, H25 108.1
C2: C1 133.1, C17 149.5, H18 108.5
C4: C9 150.1, H20 109.3, H21 109.0, C22 151.2
C6: H8 108.6, C9 149.8, H10 109.2, H19 108.9
C9: C4 150.1, C6 149.8, C24 133.3
O11: C17 145.0, C22 134.7
C13: H7 108.9, H12 108.9, H16 108.9, C17 151.2
O15: C22 120.4
C17: C2 149.5, H5 108.9, O11 145.0, C13 151.2
C22: C4 151.2, O11 134.7, O15 120.4
C24: C9 133.3, H14 108.2, H23 108.0

Double bonds: C1=C2, C9=C24, O15=C22

C17 [C@@H]: H5, C13, O11 clockwise seen from C2

SMILES: C=C[C@@H](C)OC(=O)CC(=C)C

Atoms in the order of the SMILES: C1, C2, C17, C13, O11, C22, O15, C4, C9, C24, C6

30
C14H14O2
C -10.5 -47.4 181.4
C 56.0 62.0 -161.0
C 192.6 -101.2 46.5
H -325.8 34.3 -197.9
H -73.0 148.3 -542.2
H -214.3 -57.7 1.7
C 144.7 -150.6 499.1
C 165.3 -118.5 361.5
H -50.6 -153.3 607.4
H 209.0 -186.8 111.6
O -52.6 -102.3 407.3
C -155.3 -7.7 -73.9
C -144.7 105.0 -286.5
H -111.2 -8.1 187.2
C -218.8 42.8 -185.7
H 163.4 71.2 -152.8
H 219.1 -178.0 571.7
C 52.3 -49.6 62.1
C 11.5 -139.2 520.9
H 266.5 -25.1 72.7
H 53.4 161.5 -350.4
C -6.6 114.3 -274.2
H 211.3 -132.2 -56.1
O -216.2 151.8 -392.2
H -217.3 248.8 -567.6
C 42.2 -90.0 308.9
C -143.7 216.5 -494.8
H 259.4 -114.0 310.0
C -16.2 1.6 -58.3
H -89.9 303.4 -456.5

Bonds of each atom but hydrogen, with their lengths:
C1: H14 108.3, C18 134.8, C26 144.4
C2: H16 108.1, C22 139.5, C29 139.3
C3: H10 108.8, C18 150.3, H20 109.3, H23 108.8
C7: C8 142.8, H17 107.5, C19 135.5
C8: C7 142.8, C26 136.9, H28 107.4
O11: C19 135.6, C26 137.2
C12: H6 108.1, C15 138.1, C29 140.3
C13: C15 139.7, C22 139.0, O24 135.9
C15: H4 108.0, C12 138.1, C13 139.7
C18: C1 134.8, C3 150.3, C29 147.7
C19: C7 135.5, H9 107.4, O11 135.6
C22: C2 139.5, C13 139.0, H21 107.9
O24: C13 135.9, C27 141.3
C26: C1 144.4, C8 136.9, O11 137.2
C27: H5 109.1, O24 141.3, H25 108.4, H30 109.1
C29: C2 139.3, C12 140.3, C18 147.7

Double bond: C1=C18
Aromatic bonds: C2:C22, C2:C29, C7:C8, C7:C19, C8:C26, O11:C19, O11:C26, C12:C15, C12:C29, C13:C15, C13:C22

C18=C1 E: C29 and C26 on opposite sides

SMILES: COc1ccc(/C(C)=C/c2ccco2)cc1

Atoms in the order of the SMILES: C27, O24, C13, C15, C12, C29, C18, C3, C1, C26, C8, C7, C19, O11, C2, C22

16
C4H6FNO4
H -8.4 -146.1 -153.8
N -84.5 8.9 -38.9
H 266.1 45.7 123.7
O -290.7 79.1 -107.1
C 17.9 11.5 53.7
H 312.2 -112.5 54.8
H -162.6 -71.3 -210.0
O 12.5 68.7 161.0
C -207.4 80.9 -21.3
C 234.2 -56.2 104.5
H -139.0 133.0 146.5
H 205.2 -103.7 197.7
C -65.0 -54.6 -166.3
O 123.7 -56.6 12.5
O -220.6 144.8 93.0
F 6.4 28.3 -249.9

Bonds of each atom but hydrogen, with their lengths:
N2: C5 138.1, C9 143.5, C13 143.7
O4: C9 119.6
C5: N2 138.1, O8 121.7, O14 132.4
O8: C5 121.7
C9: N2 143.5, O4 119.6, O15 131.6
C10: H3 108.5, H6 108.3, H12 108.6, O14 143.8
C13: H1 108.3, N2 143.7, H7 108.2, F16 137.7
O14: C5 132.4, C10 143.8
O15: C9 131.6, H11 98.3
F16: C13 137.7

Double bonds: O4=C9, C5=O8

SMILES: COC(=O)N(CF)C(=O)O

Atoms in the order of the SMILES: C10, O14, C5, O8, N2, C13, F16, C9, O4, O15

21
C7H12N2
H 213.9 -100.6 28.8
H 233.6 -10.8 -383.6
H -210.3 251.3 55.0
H 22.7 181.8 118.7
C 216.5 -10.7 -278.9
H -232.4 97.3 -25.9
C 171.7 -10.5 -16.0
H 57.9 -269.3 75.1
C -181.1 146.2 56.7
H -84.2 -304.0 -22.7
H 221.8 75.1 29.2
C -30.7 137.2 34.1
H -205.4 -10.9 181.1
N -56.1 -102.0 16.9
C -1.8 -234.6 -9.5
N -230.1 87.1 180.5
C 22.2 -2.0 12.8
H -185.0 130.2 260.2
C 197.9 -10.8 -159.8
H 60.6 -237.0 -99.1
H -2.0 196.6 -53.5

Bonds of each atom but hydrogen, with their lengths:
C5: H2 106.1, C19 120.5
C7: H1 109.1, H11 109.0, C17 152.5, C19 146.2
C9: H3 109.1, H6 108.8, C12 152.4, N16 145.7
C12: H4 109.5, C9 152.4, C17 150.4, H21 109.7
N14: C15 145.7, C17 127.1
C15: H8 109.2, H10 108.5, N14 145.7, H20 109.2
N16: C9 145.7, H13 101.1, H18 101.2
C17: C7 152.5, C12 150.4, N14 127.1
C19: C5 120.5, C7 146.2

Double bond: N14=C17
Triple bond: C5#C19

C17=N14 E: C12 and C15 on opposite sides

SMILES: C#CC/C(CCN)=N\C

Atoms in the order of the SMILES: C5, C19, C7, C17, C12, C9, N16, N14, C15